Distorted molecules, calculated positions (Å), relaxed positions (Å), forces (kcal/mol/Å, ±0.2) and work on the way back, half of force times distance (kcal/mol). Atoms in the order of the SMILES, hydrogens last

**C#CC[C@@H]1CC[C@H](S)C1=O**

20
positions, relaxed positions, forces, work
C 1.909 3.510 0.031 1.864 3.333 0.103 -64.1 -520.1 115.8 51.6
C 1.776 2.248 0.362 1.677 2.189 0.431 -30.2 132.1 -15.4 -2.9
C 1.307 0.805 0.846 1.423 0.797 0.794 162.3 69.4 61.4 7.5
C 0.690 0.101 -0.194 0.574 0.084 -0.252 -132.2 -72.8 -84.3 10.7
C -0.777 0.581 -0.451 -0.855 0.591 -0.437 75.1 35.9 -222.3 -4.3
C -1.499 -0.557 -1.111 -1.597 -0.619 -1.021 -133.9 -29.9 29.8 8.8
C -1.150 -1.790 -0.225 -1.017 -1.819 -0.273 141.4 -24.6 -145.6 13.3
S -1.809 -2.199 1.198 -1.890 -2.002 1.317 -143.9 16.2 91.6 12.9
C 0.303 -1.407 0.086 0.411 -1.398 0.055 115.8 -67.7 42.5 5.3
O 1.174 -2.286 0.476 1.264 -2.124 0.504 -80.1 85.2 -33.6 2.8
H 2.012 4.344 -0.129 2.039 4.343 -0.174 48.5 347.0 -70.9 2.1
H 2.483 0.454 0.848 2.366 0.263 0.912 -63.9 -2.7 20.0 4.6
H 0.858 0.726 1.961 0.911 0.758 1.757 21.4 10.2 -67.2 7.6
H 1.023 -0.001 -1.262 1.094 0.125 -1.217 25.1 14.8 29.2 2.5
H -1.008 1.574 -1.105 -0.909 1.466 -1.078 28.6 -49.1 35.6 4.5
H -1.278 0.674 0.308 -1.276 0.855 0.534 -106.2 36.7 201.8 26.0
H -1.433 -0.710 -2.169 -1.364 -0.722 -2.083 17.5 -8.2 -8.3 0.3
H -2.916 -0.496 -1.049 -2.679 -0.545 -0.926 94.2 8.2 0.4 11.0
H -0.894 -2.762 -0.835 -1.048 -2.758 -0.819 -25.2 39.7 10.7 2.1
H -0.944 -2.801 1.906 -0.987 -2.818 1.872 49.8 -20.4 9.0 -1.1

Sum of the work: 165.4 kcal/mol. Energy above the relaxed shape: 167.2 kcal/mol

**C=C(C)NC(N)=S**

15
positions, relaxed positions, forces, work
C 0.749 1.286 0.521 0.802 1.278 0.554 56.6 -0.8 -34.6 0.9
C 0.186 0.111 0.761 0.078 0.164 0.718 -52.0 4.6 -16.4 3.3
C -0.716 -0.040 1.934 -0.745 -0.092 1.943 0.9 -55.4 34.4 1.6
N -0.030 -0.919 -0.173 0.019 -0.898 -0.197 36.1 43.8 -28.4 1.7
C 0.200 -0.861 -1.572 0.129 -0.914 -1.557 -34.1 -74.8 11.8 3.3
N 0.285 0.311 -2.238 0.266 0.278 -2.177 18.0 -49.5 37.1 1.8
S 0.032 -2.388 -2.351 0.088 -2.352 -2.385 12.4 36.3 8.5 0.9
H 1.536 1.444 -0.250 1.466 1.429 -0.283 -22.8 -4.9 7.9 0.7
H 0.719 2.040 1.244 0.760 2.043 1.313 -4.9 19.3 23.2 0.7
H -1.792 -0.137 1.677 -1.801 -0.180 1.687 16.6 5.5 -2.0 -0.2
H -0.445 -1.067 2.430 -0.441 -1.028 2.415 -11.8 41.0 -12.9 0.9
H -0.569 0.744 2.678 -0.618 0.709 2.665 -0.4 -4.0 -3.5 0.1
H -0.197 -1.812 0.244 -0.190 -1.809 0.175 0.1 -12.8 -13.4 0.4
H 0.007 1.052 -1.670 0.022 1.125 -1.694 -9.2 45.5 5.4 1.5
H 0.173 0.222 -3.215 0.165 0.247 -3.176 -5.6 6.3 -17.1 -0.2

Sum of the work: 17.3 kcal/mol. Energy above the relaxed shape: 17.8 kcal/mol

**CC(=O)C[C@@H]1CC[C@H]([Si](C)(C)C)C1=O**

34
positions, relaxed positions, forces, work
C 2.151 2.584 -2.492 2.077 2.597 -2.411 -115.7 36.6 85.4 8.0
C 1.132 1.581 -1.728 1.160 1.585 -1.780 64.3 -3.2 -209.7 6.3
O 0.860 1.710 -0.640 0.856 1.643 -0.607 -41.5 16.5 168.3 2.3
C 0.610 0.467 -2.670 0.669 0.474 -2.680 65.8 24.4 -3.8 2.0
C -0.144 -0.549 -1.951 -0.163 -0.575 -1.971 -42.2 -69.5 -14.7 1.5
C -1.560 -0.284 -1.387 -1.537 -0.189 -1.427 37.4 134.5 -96.6 8.8
C -1.804 -1.277 -0.494 -1.820 -1.284 -0.387 -31.6 -48.2 191.6 10.7
C -0.467 -1.466 0.349 -0.458 -1.508 0.297 19.6 -20.5 -63.5 2.2
Si -0.215 -0.536 1.948 -0.240 -0.527 1.920 -43.7 34.8 -26.8 1.1
C -1.197 1.179 1.850 -1.196 1.077 1.900 97.0 -68.2 116.9 6.4
C -0.985 -1.619 3.181 -0.966 -1.629 3.248 48.8 -11.8 94.0 3.7
C 1.519 -0.217 2.272 1.562 -0.212 2.252 49.2 -15.5 17.9 0.8
C 0.587 -1.178 -0.773 0.554 -1.183 -0.768 13.0 -0.8 15.1 -0.2
O 1.790 -1.418 -0.780 1.744 -1.402 -0.729 -30.5 5.1 5.4 0.9
H 1.785 2.971 -3.390 1.692 2.927 -3.375 -18.8 4.4 -36.2 0.5
H 2.172 3.439 -1.792 2.211 3.443 -1.746 13.4 -9.4 -8.0 0.1
H 3.022 2.151 -2.630 3.044 2.124 -2.591 99.1 -47.2 -11.1 1.5
H 1.590 0.005 -3.088 1.554 0.009 -3.122 -37.4 16.1 10.1 0.5
H 0.114 1.009 -3.474 0.116 0.925 -3.509 -4.6 -8.5 -3.9 0.4
H -0.310 -1.448 -2.653 -0.300 -1.420 -2.659 9.4 22.2 18.1 0.3
H -2.302 -0.164 -2.165 -2.299 -0.146 -2.203 -3.5 -6.3 -10.3 0.1
H -1.509 0.726 -0.965 -1.485 0.784 -0.940 -2.0 -4.4 10.5 0.0
H -2.594 -1.054 0.342 -2.614 -0.999 0.302 20.3 -0.4 -39.5 0.6
H -2.162 -2.151 -0.907 -2.144 -2.195 -0.896 -6.5 -49.9 -23.5 0.9
H -0.316 -2.521 0.598 -0.297 -2.545 0.605 0.0 -0.1 3.4 0.0
H -0.709 1.779 1.208 -0.768 1.781 1.188 31.8 53.7 -46.3 -0.4
H -1.137 1.493 2.942 -1.151 1.529 2.893 1.9 4.7 -31.2 0.8
H -2.142 0.998 1.683 -2.250 0.929 1.658 -114.7 -16.4 -30.0 7.1
H -1.969 -1.926 3.052 -2.006 -1.882 3.029 -45.2 -4.9 -12.9 0.9
H -0.433 -2.621 3.391 -0.405 -2.562 3.331 -11.7 40.7 -9.6 1.3
H -0.974 -1.029 4.224 -0.943 -1.136 4.221 0.0 -30.2 -46.5 1.7
H 1.947 0.428 1.522 1.968 0.477 1.513 1.9 6.6 -7.1 0.2
H 2.195 -1.107 2.325 2.141 -1.134 2.203 -17.5 9.4 -6.8 0.8
H 1.686 0.256 3.240 1.693 0.227 3.244 -5.9 5.7 1.4 -0.1

Sum of the work: 71.7 kcal/mol. Energy above the relaxed shape: 68.6 kcal/mol

**CC(C)/C=C/C=N\[C@@H]1CO1**

23
positions, relaxed positions, forces, work
C -1.631 -2.262 -1.260 -1.711 -2.241 -1.372 -160.5 42.9 -92.9 12.1
C -1.364 -0.758 -1.244 -1.291 -0.771 -1.360 97.8 -78.2 -178.4 14.4
C -2.271 0.080 -1.970 -2.395 0.103 -1.954 -101.9 59.3 -52.4 6.6
C -0.955 -0.383 -0.038 -0.977 -0.334 0.035 70.1 105.9 166.0 7.9
C 0.387 0.065 0.383 0.230 0.047 0.471 -399.1 -16.8 172.3 39.1
C 0.268 0.418 1.780 0.411 0.427 1.870 148.4 47.8 69.8 14.0
N 1.694 0.873 2.426 1.471 0.756 2.504 -413.9 -54.8 104.2 53.4
C 2.775 0.963 1.930 2.733 0.826 1.867 144.0 -184.6 -45.4 11.1
C 3.371 2.019 1.514 3.311 2.111 1.500 -125.0 245.4 -54.5 15.4
O 3.025 1.164 0.506 2.866 1.193 0.488 -29.9 -7.1 -74.6 2.9
H -0.909 -2.865 -0.995 -0.916 -2.880 -0.991 86.7 -61.6 47.3 0.3
H -2.668 -2.467 -0.651 -2.595 -2.390 -0.747 58.4 5.6 -34.0 4.0
H -1.802 -2.573 -2.439 -1.957 -2.561 -2.384 -1.1 16.5 66.3 2.0
H -0.437 -0.494 -1.875 -0.388 -0.659 -1.964 -9.0 -36.4 9.0 2.4
H -1.888 1.200 -2.020 -2.103 1.151 -1.972 -23.7 -55.0 -1.2 3.9
H -3.173 0.003 -1.380 -3.307 0.016 -1.360 -20.3 24.0 11.8 1.6
H -2.838 -0.269 -3.016 -2.627 -0.211 -2.971 58.7 14.2 51.8 7.8
H -1.865 -0.138 0.628 -1.810 -0.338 0.736 40.0 -10.0 -1.9 2.0
H 1.172 0.017 -0.017 1.079 0.070 -0.197 254.2 -14.8 -141.8 0.5
H -0.647 0.420 2.567 -0.499 0.402 2.468 59.5 0.1 -54.0 7.1
H 3.421 0.112 2.093 3.398 0.029 2.178 10.5 -11.0 24.7 1.4
H 2.801 3.136 1.583 2.694 2.994 1.606 24.1 -70.1 -5.7 3.6
H 4.265 2.173 1.457 4.382 2.259 1.546 232.0 38.7 14.0 15.9

Sum of the work: 229.2 kcal/mol. Energy above the relaxed shape: 233.8 kcal/mol

**Oc1cc(-c2ccc(Cl)cc2)n[nH]1**

20
positions, relaxed positions, forces, work
O 0.668 0.924 -4.260 0.600 1.015 -4.257 -25.8 -14.6 56.2 0.3
C 0.387 0.921 -2.822 0.482 0.934 -2.917 69.4 65.3 -182.4 12.4
C 0.159 -0.060 -2.054 0.130 -0.070 -2.049 -77.3 -114.6 132.8 2.0
C 0.112 0.602 -0.719 0.215 0.543 -0.770 27.8 -40.6 -14.8 3.0
C -0.055 0.123 0.644 -0.057 -0.061 0.537 -100.7 -426.8 -573.0 70.0
C -0.561 -1.369 0.605 -0.451 -1.395 0.642 54.8 0.8 76.6 4.4
C -0.597 -2.061 1.921 -0.710 -1.971 1.879 -20.8 131.5 -80.7 8.8
C -0.617 -1.136 3.041 -0.570 -1.200 3.024 25.8 -6.8 -13.2 0.9
Cl -0.885 -1.972 4.588 -0.889 -1.909 4.572 3.2 21.6 -11.5 0.8
C -0.233 0.245 2.896 -0.177 0.130 2.948 -32.6 -133.2 41.2 7.8
C 0.011 0.646 1.609 0.077 0.693 1.707 67.6 410.1 531.0 37.9
N 0.588 1.778 -0.809 0.588 1.815 -0.860 3.9 66.6 -24.8 1.9
N 0.709 2.013 -2.148 0.746 2.029 -2.186 26.7 74.8 23.2 0.7
H 0.399 0.035 -4.585 0.401 0.157 -4.637 6.2 23.2 9.8 1.2
H -0.211 -1.093 -2.211 -0.145 -1.078 -2.299 12.2 25.7 -7.7 0.9
H -0.534 -1.992 -0.323 -0.562 -1.997 -0.248 -6.1 19.6 21.5 0.8
H -1.009 -3.006 1.868 -1.016 -3.004 1.958 -7.8 -46.2 17.0 0.7
H -0.040 0.720 3.813 -0.075 0.712 3.852 0.9 27.9 12.6 0.1
H 0.292 1.778 1.638 0.384 1.726 1.630 -5.1 -40.6 -10.8 0.9
H 1.176 2.920 -2.403 1.027 2.930 -2.525 -22.5 -43.8 -2.9 1.6

Sum of the work: 157.2 kcal/mol. Energy above the relaxed shape: 135.8 kcal/mol